Computed conformers of CC(=O)OC[C@](N)(O)OC(F)(F)F (gas phase, atoms numbered as in the SMILES, hydrogens last, machine-learned potential, ±0.004 eV)

conformer	shape	energy above the lowest (eV)
1	C1-C2-O4-C5 175°; C2-O4-C5-C6 90°; O4-C5-C6-N7 67°; C5-C6-N7-H19 -170°; C5-C6-O8-H21 -34°; hydrogen bond O8-H···O3 2.11 Å	0.000
2	C1-C2-O4-C5 -179°; C2-O4-C5-C6 176°; O4-C5-C6-N7 172°; C5-C6-N7-H19 72°; C5-C6-O8-H21 -48°	0.009
3	C1-C2-O4-C5 176°; C2-O4-C5-C6 91°; O4-C5-C6-N7 -77°; C5-C6-N7-H19 10°; C5-C6-O8-H21 141°; hydrogen bond N7-H···O3 2.09 Å	0.023
4	C1-C2-O4-C5 -174°; C2-O4-C5-C6 -76°; O4-C5-C6-N7 -158°; C5-C6-N7-H19 172°; C5-C6-O8-H21 -29°; hydrogen bond O8-H···O3 1.79 Å	0.052
5	C1-C2-O4-C5 176°; C2-O4-C5-C6 91°; O4-C5-C6-N7 65°; C5-C6-N7-H19 179°; C5-C6-O8-H21 -34°; hydrogen bond O8-H···O3 2.14 Å	0.054